Heats of reaction (calculated, isolated molecules, 298.15 K, machine-learned potential, ±0.5 kcal/mol)

| reaction | type | ΔH (kcal/mol) |
| --- | --- | --- |
| CCC(N)CS + chlorine, ClCl → CCC(N)C(S)Cl + hydrogen chloride, Cl | chlorination of a saturated carbon | -29.4 |
| CCC(N)CS + chlorine, ClCl → NC(CS)CCCl + hydrogen chloride, Cl | chlorination of a saturated carbon | -28.9 |
| CCC(N)CS + methane, C → CCC(C)N + methanethiol, CS | exchange of groups with methane | 4.3 |
| CCC(N)CS + methane, C → propane, CCC + NCCS | exchange of groups with methane | 5.7 |